Bonds broken and formed, calculated (isolated molecules, 298.15 K, bond dissociation enthalpies in kJ/mol, ±2 kJ/mol):

FC(F)(F)C=CCCc1ccccc1 + hydrogen chloride, Cl → FC(F)(F)C=CCCc1ccccc1Cl + hydrogen, [H][H]; broken C-H in FC(F)(F)C=CCCc1ccccc1 470, Cl-H in hydrogen chloride, Cl 431; formed C-Cl in FC(F)(F)C=CCCc1ccccc1Cl 407, H-H in hydrogen, [H][H] 435; ΔH 901 - 842 = 59 kJ/mol

CC(=O)Nc1cocc1C#N + hydrogen chloride, Cl → CC(=O)Nc1coc(Cl)c1C#N + hydrogen, [H][H]; broken C-H in CC(=O)Nc1cocc1C#N 506, Cl-H in hydrogen chloride, Cl 431; formed C-Cl in CC(=O)Nc1coc(Cl)c1C#N 424, H-H in hydrogen, [H][H] 435; ΔH 937 - 859 = 78 kJ/mol